## Calculated reaction thermochemistry (gas phase, 298.15 K, ±2 kJ/mol)

reaction: type, ΔH (kJ/mol)
- CC#CC1C=CCC1 + C ⇌ C#CC1C=CCC1 + CC: exchange of groups with methane, 27.9
- CC#CC1C=CCC1 + C ⇌ C#CC + CC1C=CCC1: exchange of groups with methane, 22.1
- CC#CC1C=CCC1 + ClCl ⇌ CC#CC1(Cl)C=CCC1 + Cl: chlorination of a saturated carbon, -126.8
- CC#CC1C=CCC1 + [H][H] ⇌ CC=CC1C=CCC1: hydrogenation of the C#C bond to C=C, -164.3
- CC(=O)C1CCC=C1S + ClCl ⇌ CC(=O)C1C(S)=CCC1Cl + Cl: chlorination of a saturated carbon, -122.8
- CC(=O)C1CCC=C1S + CO ⇌ COC(C)(O)C1CCC=C1S: addition of methanol to the carbonyl group, -41.1
- CC(=O)C1CCC=C1S + Cl ⇌ CC(=O)C1CCC(Cl)C1S: addition of hydrogen chloride to the C=C bond, -50.8
- CC(=O)C1CCC=C1S + [H][H] ⇌ CC(=O)C1CCCC1S: hydrogenation of the C=C bond, -107.1